Calculated positions (Å), relaxed molecules. Atoms in no particular order

atom x y z
H1 -1.644 0.712 1.956
H2 3.497 0.765 2.948
H3 -1.059 2.766 0.609
C4 -1.111 0.126 1.205
C5 2.534 -0.766 1.694
H6 -1.311 2.691 -1.137
C7 2.632 0.369 2.446
H8 -0.053 -2.788 -2.262
H9 0.927 -1.825 0.591
C10 -1.302 -1.191 -1.626
S11 1.117 1.164 2.570
H12 3.369 -1.423 1.503
O13 -2.313 -1.651 -1.118
C14 -0.820 2.204 -0.297
H15 -2.433 0.802 -0.311
H16 1.050 2.054 0.222
O17 0.567 2.258 -0.585
C18 1.216 -0.982 1.201
H19 -1.571 -0.861 1.177
H20 -1.252 -2.284 -3.444
N21 -0.785 0.003 -1.251
H22 0.207 -1.300 -3.191
C23 -1.351 0.778 -0.170
C24 0.329 -0.015 1.584
C25 -0.541 -1.922 -2.705
H26 0.102 0.314 -1.611

Bonds of each atom but hydrogen, with their lengths:
C4: H1 1.092, H19 1.089, C23 1.541, C24 1.496
C5: C7 1.365, H12 1.080, C18 1.424
C7: H2 1.076, C5 1.365, S11 1.715
C10: O13 1.221, N21 1.354, C25 1.509
S11: C7 1.715, C24 1.727
O13: C10 1.221
C14: H3 1.093, H6 1.088, O17 1.418, C23 1.527
O17: C14 1.418, H16 0.962
C18: C5 1.424, H9 1.080, C24 1.367
N21: C10 1.354, C23 1.446, H26 1.007
C23: C4 1.541, C14 1.527, H15 1.091, N21 1.446
C24: C4 1.496, S11 1.727, C18 1.367
C25: H8 1.088, C10 1.509, H20 1.088, H22 1.087

Double bond: C10=O13
Aromatic bonds: C5:C7, C5:C18, C7:S11, S11:C24, C18:C24

SMILES: CC(=O)N[C@H](CO)Cc1cccs1

Atoms in the order of the SMILES: C25, C10, O13, N21, C23, C14, O17, C4, C24, C18, C5, C7, S11

---

atom x y z
C1 0.109 -0.354 -0.776
H2 -0.629 -1.381 2.195
C3 0.191 -0.645 0.392
C4 -0.031 0.042 -2.185
C5 0.303 -0.988 1.798
H6 -0.789 1.914 -1.925
H7 -1.930 0.777 -2.094
O8 -0.350 0.901 2.991
O9 1.779 0.520 2.783
H10 1.126 -1.671 1.983
H11 -0.287 -0.839 -2.772
H12 0.932 0.393 -2.551
N13 -1.027 1.076 -2.439
N14 0.604 0.252 2.600

Bonds of each atom but hydrogen, with their lengths:
C1: C3 1.206, C4 1.470
C3: C1 1.206, C5 1.452
C4: C1 1.470, H11 1.089, H12 1.088, N13 1.458
C5: H2 1.087, C3 1.452, H10 1.085, N14 1.507
O8: N14 1.218
O9: N14 1.219
N13: C4 1.458, H6 1.011, H7 1.012
N14: C5 1.507, O8 1.218, O9 1.219

Double bond: O9=N14
Triple bond: C1#C3

SMILES: NCC#CC[N+](=O)[O-]

Atoms in the order of the SMILES: N13, C4, C1, C3, C5, N14, O9, O8

---

atom x y z
C1 -1.671 2.519 -0.693
H2 0.629 1.265 -2.654
H3 1.992 0.303 -0.450
H4 -1.235 -1.086 0.958
O5 -0.792 1.982 0.198
H6 -0.349 -1.160 -0.569
C7 0.757 -0.377 1.110
H8 0.584 -2.333 2.568
C9 0.221 1.430 -0.528
Br10 1.802 -3.160 -0.139
O11 0.134 -3.071 2.127
H12 -2.532 3.003 -0.271
C13 0.063 -2.766 0.803
C14 -0.006 1.603 -1.854
H15 1.829 1.440 0.897
C16 -0.267 -1.315 0.503
H17 -0.619 -3.452 0.316
H18 -1.740 2.641 -2.859
C19 1.285 0.752 0.251
C20 -1.243 2.320 -1.962
O21 1.154 -0.541 2.246

Bonds of each atom but hydrogen, with their lengths:
C1: O5 1.362, H12 1.074, C20 1.354
O5: C1 1.362, C9 1.363
C7: C16 1.516, C19 1.514, O21 1.214
C9: O5 1.363, C14 1.356, C19 1.483
Br10: C13 2.017
O11: H8 0.970, C13 1.361
C13: Br10 2.017, O11 1.361, C16 1.518, H17 1.083
C14: H2 1.076, C9 1.356, C20 1.434
C16: H4 1.094, H6 1.086, C7 1.516, C13 1.518
C19: H3 1.092, C7 1.514, C9 1.483, H15 1.089
C20: C1 1.354, C14 1.434, H18 1.075
O21: C7 1.214

Double bond: C7=O21
Aromatic bonds: C1:O5, C1:C20, O5:C9, C9:C14, C14:C20

SMILES: O=C(Cc1ccco1)C[C@H](O)Br

Atoms in the order of the SMILES: O21, C7, C19, C9, C14, C20, C1, O5, C16, C13, O11, Br10

---

atom x y z
H1 0.687 2.385 -0.165
C2 0.090 0.393 -0.679
H3 2.233 -2.139 -1.399
H4 -0.245 -0.196 2.003
C5 4.281 -0.452 -0.975
C6 -1.744 0.945 0.948
H7 -1.275 1.884 1.241
O8 -3.247 -1.528 1.287
C9 2.819 -0.152 -0.846
H10 -1.677 0.184 2.936
H11 -0.192 -1.643 -1.262
F12 5.040 0.432 -0.320
H13 3.111 1.900 -0.293
H14 -2.812 -0.654 -0.415
O15 -2.139 -0.387 -1.053
H16 -2.825 1.108 0.996
C17 -1.867 -1.530 1.660
H18 -1.349 -1.971 0.812
H19 -1.475 1.789 -2.224
C20 1.029 1.392 -0.419
C21 -1.391 0.702 -0.525
H22 -1.711 -2.178 2.523
F23 4.584 -1.666 -0.499
N24 -1.666 1.934 -1.240
C25 2.389 1.125 -0.499
C26 -1.335 -0.134 1.948
H27 -3.767 -1.226 2.034
C28 0.534 -0.878 -1.038
F29 4.680 -0.433 -2.256
C30 1.893 -1.151 -1.122
H31 -2.655 2.142 -1.164

Bonds of each atom but hydrogen, with their lengths:
C2: C20 1.395, C21 1.521, C28 1.393
C5: C9 1.498, F12 1.337, F23 1.339, F29 1.342
C6: H7 1.090, H16 1.094, C21 1.534, C26 1.527
O8: C17 1.430, H27 0.959
C9: C5 1.498, C25 1.391, C30 1.390
F12: C5 1.337
O15: H14 0.965, C21 1.423
C17: O8 1.430, H18 1.087, H22 1.090, C26 1.521
C20: H1 1.081, C2 1.395, C25 1.388
C21: C2 1.521, C6 1.534, O15 1.423, N24 1.451
F23: C5 1.339
N24: H19 1.013, C21 1.451, H31 1.013
C25: C9 1.391, H13 1.079, C20 1.388
C26: H4 1.093, C6 1.527, H10 1.093, C17 1.521
C28: C2 1.393, H11 1.078, C30 1.389
F29: C5 1.342
C30: H3 1.081, C9 1.390, C28 1.389

Aromatic bonds: C2:C20, C2:C28, C9:C25, C9:C30, C20:C25, C28:C30

SMILES: N[C@](O)(CCCO)c1ccc(C(F)(F)F)cc1

Atoms in the order of the SMILES: N24, C21, O15, C6, C26, C17, O8, C2, C28, C30, C9, C5, F23, F12, F29, C25, C20